Enthalpies of isomers (computed, isolated molecules, 298.15 K, ±1 kJ/mol):

C4H5BrS

| isomer | ΔH relative to the lowest isomer listed (kJ/mol) |
| --- | --- |
| SCC=C=CBr | 9.4 |
| SC=C=CCBr | 0.0 |

C5H4FN

| isomer | ΔH relative to the lowest isomer listed (kJ/mol) |
| --- | --- |
| C=C(C#N)/C=C\F | 9.6 |
| C=C(C#N)/C=C/F | 0.0 |